# Conformers (calculated, isolated molecules, atoms numbered as in the SMILES, hydrogens last, ±0.1 kcal/mol)

## C[C@@]1(Br)N[C@@H]2SCO[C@H]2[C@H](CC(=O)n2cccn2)O1

conformer  shape                                                                                                                                                                 relative energy (kcal/mol)
1          C9-C10-C11-C12 69°; C10-C11-C12-O13 82°; C11-C12-N14-C15 176°                                                                                                         0.00
2          C9-C10-C11-C12 168°; C10-C11-C12-O13 -11°; C11-C12-N14-C15 179°                                                                                                       0.30
3          C9-C10-C11-C12 54°; C10-C11-C12-O13 -105°; C11-C12-N14-C15 -177°                                                                                                      0.36
4          C9-C10-C11-C12 -173°; C10-C11-C12-O13 110°; C11-C12-N14-C15 176°                                                                                                      0.89
5          C9-C10-C11-C12 67°; C10-C11-C12-O13 78°; C11-C12-N14-C15 176°; C1 on C2 axial; Br3 on C2 equatorial; S6 on C5 equatorial; O8 on C9 equatorial; C11 on C10 equatorial  2.31

## NC(=O)c1nocc1F

conformer  shape                                 relative energy (kcal/mol)
1          H10-N1-C2-O3 -1°; N1-C2-C4-N5 1°      0.00
2          H10-N1-C2-O3 180°; N1-C2-C4-N5 -179°  3.42

## CO/C(Cc1ccc(Cl)cc1)=N/C[S@@](C)=O

conformer  shape                                                                                              relative energy (kcal/mol)
1          C1-O2-C3-C4 -179°; O2-C3-C4-C5 -40°; C3-C4-C5-C6 -78°; C3-N12-C13-S14 -90°; N12-C13-S14-C15 -55°   0.00
2          C1-O2-C3-C4 -179°; O2-C3-C4-C5 -108°; C3-C4-C5-C6 -140°; C3-N12-C13-S14 93°; N12-C13-S14-C15 179°  0.94
3          C1-O2-C3-C4 -178°; O2-C3-C4-C5 65°; C3-C4-C5-C6 -109°; C3-N12-C13-S14 -84°; N12-C13-S14-C15 -57°   0.99
4          C1-O2-C3-C4 180°; O2-C3-C4-C5 43°; C3-C4-C5-C6 79°; C3-N12-C13-S14 93°; N12-C13-S14-C15 177°       1.27
5          C1-O2-C3-C4 -177°; O2-C3-C4-C5 104°; C3-C4-C5-C6 119°; C3-N12-C13-S14 98°; N12-C13-S14-C15 68°     1.58

## CO/C(Cc1ccc(Cl)cc1)=N\C[S@@](C)=O

conformer  shape                                                                                         relative energy (kcal/mol)
1          C1-O2-C3-C4 4°; O2-C3-C4-C5 72°; C3-C4-C5-C6 22°; C3-N12-C13-S14 -96°; N12-C13-S14-C15 -59°   0.00
2          C1-O2-C3-C4 10°; O2-C3-C4-C5 73°; C3-C4-C5-C6 -138°; C3-N12-C13-S14 84°; N12-C13-S14-C15 68°  2.41

## CP(C)[C@@H]1CC[C@@H](C(F)(F)F)C[C@@H](CN)C1

conformer  shape                                                                              relative energy (kcal/mol)
1          C1-P2-C4-C5 -165°; C6-C7-C8-F9 61°; C12-C13-C14-N15 -176°; C13-C14-N15-H34 63°     0.00
2          C1-P2-C4-C5 -160°; C6-C7-C8-F9 61°; C12-C13-C14-N15 -62°; C13-C14-N15-H34 170°     1.03
3          C1-P2-C4-C5 -66°; C6-C7-C8-F9 69°; C12-C13-C14-N15 -172°; C13-C14-N15-H34 -170°    1.15
4          C1-P2-C4-C5 -170°; C6-C7-C8-F9 -177°; C12-C13-C14-N15 -170°; C13-C14-N15-H34 162°  1.60
5          C1-P2-C4-C5 67°; C6-C7-C8-F9 -173°; C12-C13-C14-N15 -177°; C13-C14-N15-H34 168°    2.32

## CP(C)[C@@H]1CC[C@@H](C(F)(F)F)C[C@H](CN)C1

conformer  shape                                                                            relative energy (kcal/mol)
1          C1-P2-C4-C5 -163°; C6-C7-C8-F9 179°; C12-C13-C14-N15 169°; C13-C14-N15-H34 -71°  0.00
2          C1-P2-C4-C5 87°; C6-C7-C8-F9 59°; C12-C13-C14-N15 169°; C13-C14-N15-H34 -71°     0.76
3          C1-P2-C4-C5 -168°; C6-C7-C8-F9 63°; C12-C13-C14-N15 62°; C13-C14-N15-H34 -67°    0.83
4          C1-P2-C4-C5 -56°; C6-C7-C8-F9 -177°; C12-C13-C14-N15 66°; C13-C14-N15-H34 73°    1.36
5          C1-P2-C4-C5 88°; C6-C7-C8-F9 178°; C12-C13-C14-N15 58°; C13-C14-N15-H34 -72°     1.60